## Calculated acidities of C#CC(=O)C(=O)CN (gas phase, 298.15 K, from a machine-learned potential, ±1.9 kJ/mol)

ion formed	atom	deprotonation enthalpy (kJ/mol)
C#CC(=O)C(=O)[CH-]N	C	1443
[C-]#CC(=O)C(=O)CN	C	1472
C#CC(=O)C(=O)C[NH-]	N	1533